Geometry, calculated (gas phase, Å, at the energy minimum)

22
C8H9NO3S
C 1.674 1.316 -1.601
C 0.836 -2.152 1.233
S -2.056 0.655 0.956
H 3.276 0.774 -0.439
N 2.559 0.334 -1.003
H 0.963 -3.097 1.739
C 1.880 -1.638 0.453
H -3.639 1.364 -0.572
C -0.365 -1.469 1.356
C 1.679 -0.435 -0.186
H 2.816 -2.167 0.354
H 1.327 0.960 -2.572
H -2.937 -0.211 -1.047
C -0.558 -0.240 0.712
H 2.131 2.295 -1.687
C 0.475 0.256 -0.062
H -2.006 1.310 -1.297
H -1.175 -1.864 1.951
O -2.926 -0.176 1.734
C -2.723 0.786 -0.672
O -1.729 1.975 1.404
O 0.498 1.425 -0.752

Structure: CS(=O)(=O)c1cccc2c1OCN2

25
C11H9NO3S
C -1.339 -2.048 0.569
H 1.356 -0.899 -3.299
S -0.888 -0.157 2.437
H -1.664 -3.659 -0.830
C 0.145 -0.273 -0.173
H -0.181 -2.707 -2.559
C -1.155 -2.722 -0.659
O 2.865 3.342 -1.267
C 0.331 -0.964 -1.397
C -1.587 1.436 2.159
C 2.143 2.738 -0.510
H -1.739 1.859 3.150
C -0.334 -2.194 -1.619
C 1.192 -0.386 -2.361
C -0.701 -0.859 0.812
H 2.469 1.297 -2.780
O -1.877 -0.953 3.107
H -1.972 -2.464 1.339
O 0.409 0.002 3.017
H -2.538 1.317 1.647
N 0.736 0.923 0.078
H 1.885 3.114 0.492
H -0.882 2.026 1.583
C 1.800 0.807 -2.089
C 1.527 1.423 -0.848

Structure: CS(=O)(=O)c1cccc2ccc(C=O)nc12

20
C8H7NO2S2
H 3.897 -0.357 0.006
C 0.200 -0.569 0.283
H -2.798 2.886 -0.451
S 1.835 -0.960 0.840
O 2.006 -2.373 0.663
C -1.880 2.375 -0.216
H -3.535 0.097 -0.718
C 2.881 -0.129 -0.309
C -0.657 -1.596 0.007
C -0.269 0.778 0.189
H -0.285 -2.608 0.078
C -1.635 1.008 -0.178
H 2.692 -0.522 -1.304
N 0.475 1.869 0.402
O 2.024 -0.373 2.131
H -2.655 -2.201 -0.558
C -2.505 -0.085 -0.445
S -0.459 3.180 0.178
C -2.015 -1.355 -0.355
H 2.682 0.936 -0.245

Structure: CS(=O)(=O)c1cccc2csnc12

22
C9H8N2O2S
O -0.900 -0.438 2.713
S -1.362 -1.051 1.503
C -2.739 -0.117 0.910
H -0.255 1.569 1.736
H -3.063 -0.531 -0.040
O -1.736 -2.433 1.490
C -0.138 -0.814 0.240
C 1.063 -1.759 -1.630
C 0.399 1.581 0.875
N 2.158 1.685 -1.226
C 0.114 -1.876 -0.589
C 0.550 0.422 0.069
H 2.451 -0.458 -2.626
N 1.053 2.694 0.638
H 1.253 -2.611 -2.267
H 2.432 3.610 -0.603
H -3.517 -0.230 1.664
H -0.418 -2.803 -0.428
C 1.478 0.529 -0.990
C 1.905 2.684 -0.420
C 1.727 -0.581 -1.834
H -2.456 0.928 0.812

Structure: CS(=O)(=O)c1cccc2ncncc12

19
C7H6N2O3S
C 1.834 -2.062 -0.225
H 2.373 -1.433 -0.928
H 2.491 -2.826 0.187
O -2.530 -1.176 -1.353
N -2.810 0.155 -1.423
O 0.550 -1.909 2.024
S 1.328 -1.087 1.151
C -0.934 -0.262 -0.297
C -1.586 2.123 -0.536
C -0.456 2.440 0.156
H 0.955 -2.516 -0.674
H 1.340 1.732 1.180
N -1.382 -1.443 -0.667
C 0.237 0.107 0.430
H -2.274 2.872 -0.896
H -0.225 3.474 0.363
C -1.826 0.740 -0.774
C 0.456 1.435 0.633
O 2.460 -0.365 1.648

Structure: CS(=O)(=O)c1cccc2nonc12

42
C17H22O2S
C -0.384 -0.974 -0.166
H 2.213 -0.418 -0.441
H 1.397 -1.959 -2.916
C 1.325 -1.802 -1.834
C -1.851 0.738 4.438
H 1.497 -4.048 -1.712
H 2.583 1.313 -2.208
C -1.187 1.599 2.291
H 0.357 1.533 -3.316
C -1.335 0.335 1.693
C -0.471 -2.904 -1.684
H 1.497 3.415 0.486
H 3.358 -1.039 -1.630
O -1.262 3.059 0.108
C 1.098 2.598 1.083
C 1.000 -3.194 -1.258
C 2.323 -0.726 -1.485
H -1.894 -1.691 2.076
H -1.307 2.790 4.056
C 1.986 0.431 -2.446
H -2.322 -1.355 4.478
H 1.106 -3.258 -0.177
C 0.500 0.844 -2.482
S -0.597 2.999 1.379
C -1.997 -0.522 3.871
H 0.024 -1.638 0.591
C -0.512 -0.316 -2.606
H 1.152 1.660 0.535
H -1.528 0.066 -2.486
C -1.083 0.085 0.260
O -0.631 4.136 2.251
H -0.640 -3.201 -2.719
H -1.277 -3.280 -1.058
H 2.288 0.117 -3.450
H -0.451 -0.757 -3.604
C -1.438 1.800 3.645
H 0.268 1.416 -1.584
C -0.139 -1.378 -1.591
H 1.612 2.531 2.038
H -1.477 0.813 -0.433
C -1.746 -0.716 2.519
H -2.057 0.895 5.487

Structure: CS(=O)(=O)c1ccccc1/C=C/[C@@]12CCCC[C@H]1CC2